Conformers (computed, gas phase, atoms numbered as in the SMILES, hydrogens last, ±0.004 eV)

**C=C[C@H]1C[C@@](C(=O)O)([C@@H](CN)C(C)C)CCN1**

conformer	shape	energy above the lowest (eV)
1	C1-C2-C3-C4 -110°; C4-C5-C6-O7 11°; C5-C6-O8-H24 -18°; C4-C5-C9-C10 153°; C5-C9-C10-N11 55°; C2 on C3 equatorial; C6 on C5 axial; C9 on C5 equatorial; hydrogen bond O8-H···N11 1.74 Å	0.000
2	C1-C2-C3-C4 118°; C4-C5-C6-O7 -168°; C5-C6-O8-H24 178°; C4-C5-C9-C10 -73°; C5-C9-C10-N11 -168°; C2 on C3 equatorial; C6 on C5 axial; C9 on C5 equatorial	0.131
3	C1-C2-C3-C4 -112°; C4-C5-C6-O7 -4°; C5-C6-O8-H24 -20°; C4-C5-C9-C10 159°; C5-C9-C10-N11 70°; C2 on C3 equatorial; C6 on C5 axial; C9 on C5 equatorial; hydrogen bond O8-H···N11 1.70 Å	0.160
4	C1-C2-C3-C4 5°; C4-C5-C6-O7 -135°; C5-C6-O8-H24 20°; C4-C5-C9-C10 -83°; C5-C9-C10-N11 50°; C2 on C3 equatorial; C6 on C5 axial; C9 on C5 equatorial; hydrogen bond O8-H···N11 1.79 Å	0.169
5	C1-C2-C3-C4 110°; C4-C5-C6-O7 20°; C5-C6-O8-H24 -179°; C4-C5-C9-C10 162°; C5-C9-C10-N11 -83°; C2 on C3 equatorial; C6 on C5 axial; C9 on C5 equatorial	0.236

**CCOc1ccnc(CO[C@H]2CN[C@H]3SCN[C@]32Br)c1**

conformer	shape	energy above the lowest (eV)
1	C1-C2-O3-C4 179°; C2-O3-C4-C5 1°; N7-C8-C9-O10 -166°; C8-C9-O10-C11 74°; C9-O10-C11-C12 94°; hydrogen bond N17-H···O10 2.02 Å	0.000
2	C1-C2-O3-C4 179°; C2-O3-C4-C5 2°; N7-C8-C9-O10 166°; C8-C9-O10-C11 -77°; C9-O10-C11-C12 164°; hydrogen bond N17-H···O10 2.14 Å	0.033
3	C1-C2-O3-C4 80°; C2-O3-C4-C5 -179°; N7-C8-C9-O10 -159°; C8-C9-O10-C11 76°; C9-O10-C11-C12 85°; hydrogen bond N17-H···O10 2.05 Å	0.052
4	C1-C2-O3-C4 -75°; C2-O3-C4-C5 -10°; N7-C8-C9-O10 78°; C8-C9-O10-C11 72°; C9-O10-C11-C12 140°; hydrogen bond N17-H···O10 2.13 Å	0.061
5	C1-C2-O3-C4 178°; C2-O3-C4-C5 4°; N7-C8-C9-O10 -114°; C8-C9-O10-C11 62°; C9-O10-C11-C12 130°; hydrogen bond N17-H···O10 2.07 Å	0.068

**C1CN[C@H]2CN[C@H]3CC[C@]32C1**

conformer	shape	energy above the lowest (eV)
1	C5 on C4 equatorial; C9 on C10 axial; C7 on C10 equatorial	0.000
2	differs in other angles	0.217